## Vibrations of CC(=O)NC1=CCC[C@H]1c1ccc(C)cc1, C14H17NO, computed (gas phase, harmonic)

Vibrational wavenumbers, cm⁻¹: 30, 34, 35, 41, 56, 93, 97, 137, 184, 203, 263, 274, 309, 347, 376, 414, 419, 454, 521, 537, 565, 588, 618, 648, 657, 736, 757, 778, 827, 835, 841, 858, 877, 927, 944, 956, 967, 988, 998, 1010, 1016, 1039, 1042, 1057, 1065, 1076, 1128, 1173, 1201, 1209, 1229, 1242, 1260, 1262, 1283, 1287, 1320, 1330, 1336, 1346, 1374, 1404, 1418, 1446, 1478, 1491, 1497, 1497, 1502, 1510, 1553, 1562, 1621, 1664, 1699, 1761, 3000, 3020, 3039, 3052, 3055, 3080, 3106, 3114, 3126, 3128, 3162, 3165, 3167, 3178, 3182, 3257, 3619
Zero-point energy: 175.9 kcal/mol
Entropy at 298.15 K (vibrations below 60 cm^-1 counted as 60): 534.2 J/(mol K)
Rotational constants (GHz): 0.778, 0.337, 0.263